**Bond strengths, computed (isolated molecules, 298.15 K, ±2 kJ/mol)**

**COS(=O)(=O)OCc1cccs1**

bond  radicals formed                 bond dissociation enthalpy (kJ/mol)
C-H   COS(=O)(=O)OCc1cc[c]s1 + [H]    493
C-H   COS(=O)(=O)OCc1[c]ccs1 + [H]    488
C-H   COS(=O)(=O)OCc1c[c]cs1 + [H]    485
C-C   [CH2]OS(=O)(=O)OC + [c]1cccs1   458
C-H   [CH2]OS(=O)(=O)OCc1cccs1 + [H]  426
C-H   COS(=O)(=O)O[CH]c1cccs1 + [H]   375
C-O   [CH3] + [O]S(=O)(=O)OCc1cccs1   373
O-S   CO[S](=O)=O + [O]Cc1cccs1       362
O-S   C[O] + O=[S](=O)OCc1cccs1       355
C-O   COS([O])(=O)=O + [CH2]c1cccs1   311

**COS(=O)(=O)OCc1ccncc1**

bond  radicals formed                  bond dissociation enthalpy (kJ/mol)
C-H   COS(=O)(=O)OCc1[c]cncc1 + [H]    475
C-H   COS(=O)(=O)OCc1c[c]ncc1 + [H]    451
C-C   [CH2]OS(=O)(=O)OC + [c]1ccncc1   431
C-H   [CH2]OS(=O)(=O)OCc1ccncc1 + [H]  425
C-O   [CH3] + [O]S(=O)(=O)OCc1ccncc1   372
C-H   COS(=O)(=O)O[CH]c1ccncc1 + [H]   369
O-S   C[O] + O=[S](=O)OCc1ccncc1       356
O-S   CO[S](=O)=O + [O]Cc1ccncc1       354
C-O   COS([O])(=O)=O + [CH2]c1ccncc1   321

**COc1ccc(COS(=O)(=O)OC)cc1**

bond  radicals formed                      bond dissociation enthalpy (kJ/mol)
C-H   COc1c[c]c(COS(=O)(=O)OC)cc1 + [H]    475
C-H   COc1[c]cc(COS(=O)(=O)OC)cc1 + [H]    472
C-C   COc1cc[c]cc1 + [CH2]OS(=O)(=O)OC     445
C-O   C[O] + COS(=O)(=O)OCc1cc[c]cc1       429
C-H   [CH2]OS(=O)(=O)OCc1ccc(OC)cc1 + [H]  426
C-H   [CH2]Oc1ccc(COS(=O)(=O)OC)cc1 + [H]  411
C-H   COc1ccc([CH]OS(=O)(=O)OC)cc1 + [H]   372
C-O   COc1ccc(COS([O])(=O)=O)cc1 + [CH3]   371
O-S   COc1ccc(C[O])cc1 + CO[S](=O)=O       362
O-S   COc1ccc(CO[S](=O)=O)cc1 + C[O]       355
C-O   [CH2]c1ccc(OC)cc1 + COS([O])(=O)=O   326
C-O   [CH3] + COS(=O)(=O)OCc1ccc([O])cc1   279

**C#CCOS(C)(=O)=O**

bond  radicals formed            bond dissociation enthalpy (kJ/mol)
C-H   [C]#CCOS(C)(=O)=O + [H]    561
C-C   [C]#C + [CH2]OS(C)(=O)=O   507
C-H   C#CCOS([CH2])(=O)=O + [H]  441
C-H   C#C[CH]OS(C)(=O)=O + [H]   372
O-S   C#CC[O] + C[S](=O)=O       336
C-S   C#CCO[S](=O)=O + [CH3]     326
C-O   C#C[CH2] + CS([O])(=O)=O   302

**C=C(C)COS(C)(=O)=O**

bond  radicals formed               bond dissociation enthalpy (kJ/mol)
C-H   [CH]=C(C)COS(C)(=O)=O + [H]   471
C-H   [CH2]S(=O)(=O)OCC(=C)C + [H]  440
C-C   C=[C]COS(C)(=O)=O + [CH3]     427
C-C   C=[C]C + [CH2]OS(C)(=O)=O     413
C-H   [CH2]C(=C)COS(C)(=O)=O + [H]  375
C-H   C=C(C)[CH]OS(C)(=O)=O + [H]   363
O-S   C=C(C)C[O] + C[S](=O)=O       340
C-S   C=C(C)CO[S](=O)=O + [CH3]     325
C-O   [CH2]C(=C)C + CS([O])(=O)=O   311

**C=CCOS(C)(=O)=O**

bond  radicals formed            bond dissociation enthalpy (kJ/mol)
C-H   [CH]=CCOS(C)(=O)=O + [H]   466
C-H   C=[C]COS(C)(=O)=O + [H]    460
C-H   [CH2]S(=O)(=O)OCC=C + [H]  440
C-C   [CH]=C + [CH2]OS(C)(=O)=O  420
C-H   C=C[CH]OS(C)(=O)=O + [H]   355
O-S   C=CC[O] + C[S](=O)=O       340
C-S   C=CCO[S](=O)=O + [CH3]     324
C-O   [CH2]C=C + CS([O])(=O)=O   303

**CC#CCOS(C)(=O)=O**

bond  radicals formed             bond dissociation enthalpy (kJ/mol)
C-C   [CH3] + [C]#CCOS(C)(=O)=O   532
C-C   [C]#CC + [CH2]OS(C)(=O)=O   508
C-H   [CH2]S(=O)(=O)OCC#CC + [H]  441
C-H   [CH2]C#CCOS(C)(=O)=O + [H]  383
C-H   CC#C[CH]OS(C)(=O)=O + [H]   372
O-S   CC#CC[O] + C[S](=O)=O       337
C-S   CC#CCO[S](=O)=O + [CH3]     324
C-O   [CH2]C#CC + CS([O])(=O)=O   305

**CC(=O)OCOS(C)(=O)=O**

bond  radicals formed                bond dissociation enthalpy (kJ/mol)
C-H   [CH2]S(=O)(=O)OCOC(C)=O + [H]  437
C-H   CC(=O)O[CH]OS(C)(=O)=O + [H]   425
C-H   [CH2]C(=O)OCOS(C)(=O)=O + [H]  414
C-O   C[C]=O + CS(=O)(=O)OC[O]       408
C-C   [CH3] + CS(=O)(=O)OCO[C]=O     405
C-O   CC([O])=O + [CH2]OS(C)(=O)=O   379
C-O   [CH2]OC(C)=O + CS([O])(=O)=O   371
C-S   CC(=O)OCO[S](=O)=O + [CH3]     326
O-S   CC(=O)OC[O] + C[S](=O)=O       325